**Conformers, computed (isolated molecules, atoms numbered as in the SMILES, hydrogens last, ±0.4 kJ/mol)**

CC(=O)N/N=C\C=C/[Si](C)(C)C:

conformer: shape, relative energy (kJ/mol)
- 1: C1-C2-N4-N5 -1°; C2-N4-N5-C6 179°; N5-C6-C7-C8 180°; C7-C8-Si9-C10 -61°, 0.0
- 2: C1-C2-N4-N5 1°; C2-N4-N5-C6 -177°; N5-C6-C7-C8 59°; C7-C8-Si9-C10 16°, 2.2

CC(=O)N/N=C\C=C\[Si](C)(C)C:

- 1: C1-C2-N4-N5 -1°; C2-N4-N5-C6 179°; N5-C6-C7-C8 180°; C7-C8-Si9-C10 0°, 0.0
- 2: C1-C2-N4-N5 0°; C2-N4-N5-C6 180°; N5-C6-C7-C8 -180°; C7-C8-Si9-C10 179°, 5.1
- 3: C1-C2-N4-N5 7°; C2-N4-N5-C6 175°; N5-C6-C7-C8 41°; C7-C8-Si9-C10 -123°, 9.2
- 4: C1-C2-N4-N5 160°; C2-N4-N5-C6 63°; N5-C6-C7-C8 -179°; C7-C8-Si9-C10 -3°, 13.5